Computed reaction thermochemistry (gas phase, 298.15 K, machine-learned potential, ±4 kJ/mol)

| reaction | ΔH (kJ/mol) | Gibbs energy of reaction (kJ/mol) | log10 K |
| --- | --- | --- | --- |
| Fc1ccc(C#CCOC(F)(F)F)cc1 + C -> C#Cc1ccc(F)cc1 + CCOC(F)(F)F | 3.4 | -4.7 | 0.8 |